Electron affinities of radicals, calculated (isolated molecules, 298.15 K, machine-learned potential, ±2 kJ/mol)

radical: anion, electron affinity (kJ/mol)
- CCC1CCN([S])CC1: CCC1CCN([S-])CC1, 128.2